# Reaction energies (computed, gas phase, 298.15 K, machine-learned potential, ±1 kcal/mol)

reaction: ΔH (kcal/mol); Gibbs energy of reaction (kcal/mol)
- CP(CS(C)(=O)=O)C1=CCC(C(=O)O)Cc2[nH]nnc21 + Cl (hydrogen chloride) ⇌ CP(CS(C)(=O)=O)C1(Cl)CCC(C(=O)O)Cc2[nH]nnc21: -11.4; 0.0